Geometry and vibrations, calculated (gas phase, Å, at the energy minimum):

C=CO[C@@H](/C=C/C)OC(F)(F)F, C7H9F3O2:

Harmonic vibrations (cm^-1): 36, 39, 49, 84, 94, 125, 163, 201, 219, 262, 336, 363, 378, 460, 489, 526, 584, 632, 645, 691, 715, 803, 868, 887, 934, 959, 964, 986, 1011, 1072, 1107, 1165, 1172, 1188, 1215, 1267, 1293, 1328, 1334, 1349, 1402, 1414, 1423, 1442, 1490, 1500, 1706, 1741, 3040, 3060, 3104, 3127, 3146, 3175, 3180, 3190, 3280
Zero-point energy: 409.2 kJ/mol
Entropy at 298.15 K (vibrations below 60 cm^-1 counted as 60): 476.0 J/(mol K)
Rotational constants (GHz): 0.887, 0.760, 0.453

21
C=CO[C@@H](/C=C/C)OC(F)(F)F
C 3.06 2.26 -0.15
H -1.20 0.39 -1.57
C 1.13 -2.18 0.07
C 0.29 0.03 -0.01
H -1.99 -0.28 1.31
C -1.10 0.15 -0.52
C -2.16 -0.03 0.27
C 2.23 1.29 0.22
C -3.58 0.06 -0.19
H 0.32 -0.15 1.06
H -3.64 0.31 -1.24
F 1.93 -1.96 1.13
O 0.99 1.17 -0.36
F -0.01 -2.67 0.57
H -4.10 -0.88 -0.02
H 2.80 2.96 -0.93
H -4.11 0.83 0.38
F 1.69 -3.11 -0.68
H 2.46 0.56 0.98
H 4.02 2.34 0.34
O 0.95 -1.09 -0.67

C=CO[C@@H](/C=C\C)OC(F)(F)F, C7H9F3O2:

Harmonic vibrations (cm^-1): 33, 37, 51, 73, 101, 125, 146, 212, 231, 244, 358, 406, 450, 476, 488, 528, 587, 632, 650, 694, 714, 756, 868, 888, 928, 955, 963, 995, 1006, 1051, 1068, 1156, 1171, 1189, 1207, 1261, 1283, 1328, 1348, 1358, 1407, 1426, 1439, 1462, 1488, 1502, 1705, 1731, 3045, 3089, 3104, 3141, 3161, 3175, 3189, 3192, 3281
Zero-point energy: 410.0 kJ/mol
Entropy at 298.15 K (vibrations below 60 cm^-1 counted as 60): 473.8 J/(mol K)
Rotational constants (GHz): 0.960, 0.798, 0.512

21
C=CO[C@@H](/C=C\C)OC(F)(F)F
F -1.67 -1.67 1.16
H 1.79 -1.61 0.17
H -3.26 0.36 -3.13
C -1.20 -0.61 1.83
C -0.12 0.35 -0.04
H 3.14 1.11 0.80
C 2.31 0.46 0.54
O -1.07 0.47 1.06
F -2.04 -0.33 2.81
C -2.43 0.89 -2.71
H 1.05 2.13 0.37
H -2.15 1.85 -3.12
H 2.90 -1.34 1.51
C -1.77 0.36 -1.69
H -2.03 -0.59 -1.24
C 2.62 -1.00 0.51
O -0.69 1.00 -1.12
H 3.48 -1.19 -0.14
C 1.14 1.05 0.31
F -0.04 -1.00 2.38
H 0.01 -0.71 -0.25

C=CO[C@@H](/C=C/C)[S@](C)=O, C7H12O2S:

Harmonic vibrations (cm^-1): 52, 66, 94, 130, 137, 148, 184, 206, 236, 252, 277, 321, 344, 374, 446, 579, 660, 689, 703, 735, 826, 850, 904, 946, 962, 982, 987, 1002, 1008, 1071, 1104, 1130, 1146, 1227, 1248, 1318, 1328, 1329, 1359, 1370, 1419, 1449, 1454, 1464, 1490, 1500, 1681, 1726, 3035, 3042, 3050, 3096, 3125, 3158, 3164, 3170, 3177, 3181, 3215, 3275
Zero-point energy: 470.1 kJ/mol
Entropy at 298.15 K (vibrations below 60 cm^-1 counted as 60): 458.6 J/(mol K)
Rotational constants (GHz): 1.289, 0.902, 0.633

22
C=CO[C@@H](/C=C/C)[S@](C)=O
C -1.52 2.16 0.15
H 1.12 -1.36 1.10
C 0.22 -0.98 0.63
C -0.58 -3.30 0.17
H 0.13 0.91 1.60
H -0.60 -3.73 -0.83
H 1.62 -0.68 -1.59
H -1.56 4.02 1.05
H -1.42 -3.73 0.71
H -1.57 -1.39 -0.35
C 1.53 0.40 -1.75
C 0.12 0.50 0.59
H 2.35 0.76 -2.36
O 2.79 0.63 0.58
C -1.01 3.10 0.94
H 0.34 -3.61 0.66
C -0.69 -1.81 0.12
O -1.01 0.92 -0.12
H -0.07 3.01 1.47
S 1.66 1.24 -0.17
H 0.58 0.65 -2.20
H -2.44 2.30 -0.38